**Computed electron affinities of radicals (gas phase, 298.15 K, ±0.6 kcal/mol)**

radical,anion,electron affinity (kcal/mol)
COC[N]S(=O)(=O)c1ccccc1,COC[N-]S(=O)(=O)c1ccccc1,77.9
COc1cccc(S(=O)(=O)[N]CC(C)(C)C)c1,COc1cccc(S(=O)(=O)[N-]CC(C)(C)C)c1,73.6